# Electron affinities of radicals, computed (isolated molecules, 298.15 K, machine-learned potential, ±2 kJ/mol)

radical: anion | electron affinity (kJ/mol)
[O]Cc1cc2ccc([N+](=O)[O-])cc2o1: O=[N+]([O-])c1ccc2cc(C[O-])oc2c1 | 269
[O]c1cc2ccc([N+](=O)[O-])cc2o1: O=[N+]([O-])c1ccc2cc([O-])oc2c1 | 306
[O]Cc1cc2ccc(-c3ccccc3)cc2o1: [O-]Cc1cc2ccc(-c3ccccc3)cc2o1 | 236
[O]Cc1cc2ccc(Br)cc2o1: [O-]Cc1cc2ccc(Br)cc2o1 | 245
[O]Cc1cc2ccc(Cc3ccccc3)cc2o1: [O-]Cc1cc2ccc(Cc3ccccc3)cc2o1 | 231
[O]Cc1cc2ccc(Cl)cc2o1: [O-]Cc1cc2ccc(Cl)cc2o1 | 243